Calculated reaction enthalpies from bond strengths (isolated molecules, 298.15 K, bond dissociation enthalpies in kcal/mol, machine-learned potential, ±0.5 kcal/mol):

O=Cc1ncon1 + water (O) -> Oc1ncon1 + formaldehyde (C=O)
Broken: C-C in O=Cc1ncon1 99.9, O-H in water (O) 118.6
Formed: C-O in Oc1ncon1 120.4, C-H in formaldehyde (C=O) 88.1
ΔH = 218.5 - 208.5 = 10.0 kcal/mol